## Calculated isomers of C11H15FN2O2S2 (isolated molecules, 298.15 K, ±0.012 eV)

isomer	relative enthalpy (eV)
CS[C@H](c1cnnc2c1C[C@H](F)CC2)S(C)(=O)=O	0.000
CS[C@H](c1cnnc2c1C[C@@H](F)CC2)S(C)(=O)=O	0.043